**Conformers, computed (isolated molecules, atoms numbered as in the SMILES, hydrogens last, ±0.4 kJ/mol)**

CC(=O)O/C=C\[C@@H]1C[C@H]1F

| conformer | shape | energy above the lowest (kJ/mol) |
| --- | --- | --- |
| 1 | C1-C2-O4-C5 178°; C2-O4-C5-C6 178°; C5-C6-C7-C8 -145° | 0.0 |
| 2 | C1-C2-O4-C5 -179°; C2-O4-C5-C6 -177°; C5-C6-C7-C8 39° | 4.2 |
| 3 | C1-C2-O4-C5 -179°; C2-O4-C5-C6 180°; C5-C6-C7-C8 118° | 5.1 |
| 4 | C1-C2-O4-C5 -178°; C2-O4-C5-C6 -178°; C5-C6-C7-C8 115° | 5.2 |
| 5 | C1-C2-O4-C5 -177°; C2-O4-C5-C6 -175°; C5-C6-C7-C8 118° | 5.2 |

NC(=O)[C@@H](CBr)C(=O)NCc1ccccc1

| conformer | shape | energy above the lowest (kJ/mol) |
| --- | --- | --- |
| 1 | H17-N1-C2-O3 6°; N1-C2-C4-C5 -80°; C2-C4-C5-Br6 -170°; C2-C4-C7-O8 -59°; C4-C7-N9-C10 175°; hydrogen bond N1-H···O8 2.01 Å | 0.0 |
| 2 | H17-N1-C2-O3 173°; N1-C2-C4-C5 -81°; C2-C4-C5-Br6 -170°; C2-C4-C7-O8 -62°; C4-C7-N9-C10 177°; hydrogen bond N1-H···O8 2.02 Å | 0.4 |
| 3 | H17-N1-C2-O3 170°; N1-C2-C4-C5 -80°; C2-C4-C5-Br6 -171°; C2-C4-C7-O8 -57°; C4-C7-N9-C10 175°; hydrogen bond N1-H···O8 1.99 Å | 3.4 |
| 4 | H17-N1-C2-O3 169°; N1-C2-C4-C5 119°; C2-C4-C5-Br6 -67°; C2-C4-C7-O8 143°; C4-C7-N9-C10 178°; hydrogen bond N9-H···O3 1.98 Å | 3.5 |
| 5 | H17-N1-C2-O3 8°; N1-C2-C4-C5 119°; C2-C4-C5-Br6 -66°; C2-C4-C7-O8 147°; C4-C7-N9-C10 -178°; hydrogen bond N9-H···O3 1.99 Å | 7.0 |